## Electron affinities of radicals (calculated, isolated molecules, 298.15 K, ±3 kJ/mol)

radical	anion	electron affinity (kJ/mol)
CS(=O)(=O)[C]1CCCC(c2ccccc2)N1	CS(=O)(=O)[C-]1CCCC(c2ccccc2)N1	133
CS(=O)(=O)C1CCCC(c2ccccc2)[N]1	CS(=O)(=O)C1CCCC(c2ccccc2)[N-]1	193
[CH2]S(=O)(=O)C1CCCC(c2ccccc2)N1	[CH2-]S(=O)(=O)C1CCCC(c2ccccc2)N1	227
O=CC1=NC=N[N]1	O=Cc1ncn[n-]1	395